**Computed conformers of CC(=O)O[C@@H](C=O)/C=C/[C@@H]1CO1 (gas phase, atoms numbered as in the SMILES, hydrogens last, ±0.004 eV)**

| conformer | shape | energy above the lowest (eV) |
| --- | --- | --- |
| 1 | C1-C2-O4-C5 178°; C2-O4-C5-C6 66°; O4-C5-C6-O7 -167°; O4-C5-C8-C9 -3°; C8-C9-C10-C11 -153° | 0.000 |
| 2 | C1-C2-O4-C5 -173°; C2-O4-C5-C6 72°; O4-C5-C6-O7 6°; O4-C5-C8-C9 131°; C8-C9-C10-C11 69° | 0.018 |
| 3 | C1-C2-O4-C5 179°; C2-O4-C5-C6 66°; O4-C5-C6-O7 -167°; O4-C5-C8-C9 -1°; C8-C9-C10-C11 70° | 0.021 |
| 4 | C1-C2-O4-C5 -175°; C2-O4-C5-C6 -55°; O4-C5-C6-O7 163°; O4-C5-C8-C9 12°; C8-C9-C10-C11 65° | 0.082 |